Calculated tautomers (gas phase, 298.15 K, ±0.4 kcal/mol)

tautomer A: tautomer B | ΔH (A to B) (kcal/mol) | ΔG (A to B) (kcal/mol)
CN(C)C=C(O)S(C)=O: CN(C)CC(=O)S(C)=O | -3.6 | -3.8
CN(C)CC(=N)O: CN(C)CC(N)=O | -12.3 | -12.7
CN(C)C=C(N)O: CN(C)CC(N)=O | -24.4 | -24.3
COC(=O)C(O)=Cc1ccc(F)cc1: COC(=O)C(=O)Cc1ccc(F)cc1 | 2.5 | 1.9